## Conformers (calculated, gas phase, atoms numbered as in the SMILES, hydrogens last, ±0.1 kcal/mol)

### CCN(C)c1cc(CC(=O)OC)nnc1CCOC(C)(C)P(C)C

conformer: shape | ΔE (kcal/mol)
1: C1-C2-N3-C4 166°; C2-N3-C5-C6 -23°; C6-C7-C8-C9 -83°; C7-C8-C9-O10 -137°; C8-C9-O11-C12 179° | 0.00
2: C1-C2-N3-C4 61°; C2-N3-C5-C6 -15°; C6-C7-C8-C9 56°; C7-C8-C9-O10 -65°; C8-C9-O11-C12 -180° | 0.98
3: C1-C2-N3-C4 -68°; C2-N3-C5-C6 -122°; C6-C7-C8-C9 60°; C7-C8-C9-O10 -21°; C8-C9-O11-C12 178° | 2.48
4: C1-C2-N3-C4 -80°; C2-N3-C5-C6 124°; C6-C7-C8-C9 59°; C7-C8-C9-O10 -22°; C8-C9-O11-C12 178° | 2.68
5: C1-C2-N3-C4 60°; C2-N3-C5-C6 110°; C6-C7-C8-C9 -61°; C7-C8-C9-O10 24°; C8-C9-O11-C12 -178° | 3.06

### CCN(C)c1cc(Cc2cc(F)nc3cn(C#N)nc23)nnc1F

1: C1-C2-N3-C4 -76°; C2-N3-C5-C6 4°; C6-C7-C8-C9 -82°; C7-C8-C9-C10 -98° | 0.00
2: C1-C2-N3-C4 -77°; C2-N3-C5-C6 3°; C6-C7-C8-C9 -80°; C7-C8-C9-C10 -96° | 0.00
3: C1-C2-N3-C4 90°; C2-N3-C5-C6 -146°; C6-C7-C8-C9 -87°; C7-C8-C9-C10 -101° | 0.14
4: C1-C2-N3-C4 -83°; C2-N3-C5-C6 -148°; C6-C7-C8-C9 -84°; C7-C8-C9-C10 -98° | 0.18
5: C1-C2-N3-C4 77°; C2-N3-C5-C6 0°; C6-C7-C8-C9 -84°; C7-C8-C9-C10 -99° | 0.76

### CCN(C)c1cc(O)cc2snnc12

1: C1-C2-N3-C4 -83°; C2-N3-C5-C6 -176°; C6-C7-O8-H24 -180° | 0.00
2: C1-C2-N3-C4 89°; C2-N3-C5-C6 -148°; C6-C7-O8-H24 -2° | 0.11
3: C1-C2-N3-C4 -82°; C2-N3-C5-C6 -7°; C6-C7-O8-H24 -179° | 0.87
4: C1-C2-N3-C4 -83°; C2-N3-C5-C6 -7°; C6-C7-O8-H24 1° | 1.42

### CCN(C)c1cc(S(N)(=O)=O)nc(C(F)(F)C/C(CCO)=N/O)n1

1: C1-C2-N3-C4 -86°; C2-N3-C5-C6 -179°; C6-C7-S8-N9 136°; C7-S8-N9-H34 71°; N12-C13-C14-F15 125°; hydrogen bond N9-H···O21 1.94 Å; hydrogen bond O21-H···N12 1.85 Å | 0.00
2: C1-C2-N3-C4 -75°; C2-N3-C5-C6 -178°; C6-C7-S8-N9 -137°; C7-S8-N9-H34 -59°; N12-C13-C14-F15 -46°; hydrogen bond O21-H···N24 2.09 Å | 1.37
3: C1-C2-N3-C4 -82°; C2-N3-C5-C6 -176°; C6-C7-S8-N9 -125°; C7-S8-N9-H34 -99°; N12-C13-C14-F15 -17° | 6.83
4: C1-C2-N3-C4 36°; C2-N3-C5-C6 8°; C6-C7-S8-N9 -126°; C7-S8-N9-H34 129°; N12-C13-C14-F15 24°; hydrogen bond O21-H···O23 2.09 Å | 7.65
5: C1-C2-N3-C4 85°; C2-N3-C5-C6 -5°; C6-C7-S8-N9 128°; C7-S8-N9-H34 -143°; N12-C13-C14-F15 19° | 7.89

### CCN(C)c1cc([N+](=O)[O-])ccc1NC(=O)Nc1cnccn1

1: C1-C2-N3-C4 -172°; C2-N3-C5-C6 57°; C6-C7-N8-O9 -179°; C12-C13-N14-C15 1°; C13-N14-C15-O16 1°; hydrogen bond N14-H···N23 1.92 Å | 0.00
2: C1-C2-N3-C4 -171°; C2-N3-C5-C6 66°; C6-C7-N8-O9 -180°; C12-C13-N14-C15 -11°; C13-N14-C15-O16 2° | 2.18
3: C1-C2-N3-C4 -64°; C2-N3-C5-C6 -98°; C6-C7-N8-O9 179°; C12-C13-N14-C15 4°; C13-N14-C15-O16 4° | 2.94
4: C1-C2-N3-C4 69°; C2-N3-C5-C6 117°; C6-C7-N8-O9 4°; C12-C13-N14-C15 117°; C13-N14-C15-O16 -149° | 3.75

### CCN(C)c1ccc(C=O)nc1

1: C1-C2-N3-C4 -81°; C2-N3-C5-C6 -167°; C7-C8-C9-O10 0° | 0.00
2: C1-C2-N3-C4 80°; C2-N3-C5-C6 -15°; C7-C8-C9-O10 0° | 0.03
3: C1-C2-N3-C4 53°; C2-N3-C5-C6 174°; C7-C8-C9-O10 0° | 2.39